**Reaction energies (calculated, gas phase, 298.15 K, ±0.5 kcal/mol)**

{"reaction": "N#CC(F)Cl + chlorine (ClCl) ⇌ N#CC(F)(Cl)Cl + hydrogen chloride (Cl)", "type": "chlorination of a saturated carbon", "delta_h_kcal_per_mol": -22.8}
{"reaction": "N#CC(F)Cl + water (O) ⇌ NC(=O)C(F)Cl", "type": "addition of water to the C≡N bond", "delta_h_kcal_per_mol": -26.0}
{"reaction": "NC(F)Cl + water (O) ⇌ NC(O)F + hydrogen chloride (Cl)", "type": "exchange of chlorine for hydroxyl", "delta_h_kcal_per_mol": -4.9}
{"reaction": "NC(F)Cl + chlorine (ClCl) ⇌ NC(F)(Cl)Cl + hydrogen chloride (Cl)", "type": "chlorination of a saturated carbon", "delta_h_kcal_per_mol": -25.7}
{"reaction": "O=CC(F)Cl + water (O) ⇌ O=CC(O)F + hydrogen chloride (Cl)", "type": "exchange of chlorine for hydroxyl", "delta_h_kcal_per_mol": -5.1}
{"reaction": "O=CC(F)Cl + methane (C) ⇌ acetaldehyde (CC=O) + FCCl", "type": "exchange of groups with methane", "delta_h_kcal_per_mol": 0.4}
{"reaction": "O=[N+]([O-])C(F)Cl + water (O) ⇌ O=[N+]([O-])C(O)F + hydrogen chloride (Cl)", "type": "exchange of chlorine for hydroxyl", "delta_h_kcal_per_mol": -11.0}
{"reaction": "O=[N+]([O-])C(F)Cl + 3 hydrogen ([H][H]) ⇌ NC(F)Cl + 2 water (O)", "type": "reduction of the nitro group with hydrogen", "delta_h_kcal_per_mol": -120.6}
{"reaction": "O=[N+]([O-])c1ccc(C(F)Cl)cc1 + chlorine (ClCl) ⇌ O=[N+]([O-])c1ccc(C(F)(Cl)Cl)cc1 + hydrogen chloride (Cl)", "type": "chlorination of a saturated carbon", "delta_h_kcal_per_mol": -26.1}
{"reaction": "O=[N+]([O-])c1ccc(C(F)Cl)cc1 + 3 hydrogen ([H][H]) ⇌ Nc1ccc(C(F)Cl)cc1 + 2 water (O)", "type": "reduction of the nitro group with hydrogen", "delta_h_kcal_per_mol": -111.4}
{"reaction": "OB(O)C(F)Cl + chlorine (ClCl) ⇌ OB(O)C(F)(Cl)Cl + hydrogen chloride (Cl)", "type": "chlorination of a saturated carbon", "delta_h_kcal_per_mol": -27.0}
{"reaction": "OB(O)C(F)Cl + water (O) ⇌ OB(O)C(O)F + hydrogen chloride (Cl)", "type": "exchange of chlorine for hydroxyl", "delta_h_kcal_per_mol": -0.8}
{"reaction": "C#CC(C)(N)C#N + chlorine (ClCl) ⇌ C#CC(N)(C#N)CCl + hydrogen chloride (Cl)", "type": "chlorination of a saturated carbon", "delta_h_kcal_per_mol": -26.2}
{"reaction": "C#CC(C)(N)C#N + methane (C) ⇌ C#CC(C)N + acetonitrile (CC#N)", "type": "exchange of groups with methane", "delta_h_kcal_per_mol": -2.2}
{"reaction": "C#CC(N)(C#N)CC + hydrogen ([H][H]) ⇌ C=CC(N)(C#N)CC", "type": "hydrogenation of the C#C bond to C=C", "delta_h_kcal_per_mol": -45.8}
{"reaction": "C#CC(N)(C#N)CC + chlorine (ClCl) ⇌ C#CC(N)(C#N)C(C)Cl + hydrogen chloride (Cl)", "type": "chlorination of a saturated carbon", "delta_h_kcal_per_mol": -29.3}